## Calculated geometry (gas phase, Å, at the energy minimum)

### Br[C@@H]1CC[C@H]1[C@H]1CO1, C6H9BrO

17
Br[C@@H]1CC[C@H]1[C@H]1CO1 C6H9BrO
Br -0.0941 -1.5764 2.8282
C 0.5531 -0.6600 1.2498
C 1.2474 0.6922 1.4254
C 0.5573 1.1306 0.1108
C -0.4821 0.0055 0.3312
C -0.9749 -0.7915 -0.8319
C -1.0486 -0.2235 -2.1754
O 0.0075 -1.1210 -1.8191
H 1.1628 -1.3783 0.7093
H 0.8410 1.2267 2.2814
H 2.3325 0.6917 1.4707
H 0.1808 2.1486 0.0621
H 1.1766 0.9169 -0.7582
H -1.3234 0.3691 0.9227
H -1.6381 -1.6161 -0.5907
H -1.7611 -0.6171 -2.8880
H -0.7367 0.8026 -2.3282

Rotational constants (GHz): 2.837, 0.740, 0.633

### C#C[C@@H]1CC[C@H]1B(O)O, C6H9BO2

18
C#C[C@@H]1CC[C@H]1B(O)O C6H9BO2
C -2.0898 2.2331 0.7654
C -1.4949 1.1847 0.6966
C -0.7361 -0.0457 0.5682
C 0.0191 -0.6364 1.7834
C 1.1503 -1.0501 0.8180
C 0.6375 0.0186 -0.1769
B 0.6197 -0.1869 -1.7316
O 1.4384 -1.1067 -2.3084
O -0.2240 0.5255 -2.5394
H -2.6238 3.1470 0.8459
H -1.3650 -0.8169 0.1189
H -0.4892 -1.4073 2.3575
H 0.3412 0.1633 2.4480
H 1.0014 -2.0554 0.4266
H 2.1734 -0.9558 1.1705
H 1.0919 0.9826 0.0711
H 1.3269 -1.1328 -3.2617
H -0.7770 1.1394 -2.0521

Rotational constants (GHz): 2.247, 1.286, 0.859